**Calculated enthalpies of isomers (gas phase, 298.15 K)**

**C8H10O (±0.018 eV)**

| isomer | enthalpy above the lowest of these (eV) |
| --- | --- |
| CCc1ccccc1O | 0.000 |
| CC(=O)C1C=CCC=C1 | 1.027 |
| C#C[C@H]1CCCCC1=O | 1.755 |
| C#C[C@H]1CCC[C@@H]1C=O | 2.121 |
| O=C=C/C=C/C1CCC1 | 2.272 |
| C#CC[C@H]1CCC=C1O | 2.275 |
| C=C(C=O)/C=C/C1CC1 | 2.293 |
| C=CC[C@H]1C=C(C=O)C1 | 2.461 |
| CC#C/C=C\C=C\CO | 2.793 |
| C#CC[C@H]1CC[C@@H]1C=O | 2.866 |
| C#CC/C(C)=C/[C@H]1CO1 | 3.630 |
| CC#CC1=C[C@H]1CCO | 4.244 |

**C7H13NOS (±0.009 eV)**

| isomer | enthalpy above the lowest of these (eV) |
| --- | --- |
| C=C[C@H](S)N/C=C\COC | 0.000 |
| C=C[C@H](S)N/C=C/COC | 0.023 |

**C11H16ClN3O3S (±0.04 eV)**

| isomer | enthalpy above the lowest of these (eV) |
| --- | --- |
| O=C(O)c1[nH]ncc1SC[C@H](O)C[C@]1(Cl)CCNC1 | 0.000 |
| C[C@H](CS(C)(=O)=O)c1c(NN)ccc(/C=N/O)c1Cl | 2.469 |

**C4H9O4PS (±0.009 eV)**

| isomer | enthalpy above the lowest of these (eV) |
| --- | --- |
| O=P(O)(O)OC/C=C/CS | 0.000 |
| O=P(O)(O)OC/C=C\CS | 0.022 |

**C16H17N3O2 (±0.013 eV)**

| isomer | enthalpy above the lowest of these (eV) |
| --- | --- |
| CN(C)c1ccccc1/N=C\OC(=O)c1cccc(N)c1 | 0.000 |
| CN(C)c1ccccc1/N=C/OC(=O)c1cccc(N)c1 | 0.063 |

**C8H14FNO (±0.009 eV)**

| isomer | enthalpy above the lowest of these (eV) |
| --- | --- |
| C[C@H]1[C@H](C(N)=O)CCC[C@H]1F | 0.000 |
| C[C@H]1[C@H](F)CCC[C@@H]1C(N)=O | 0.026 |
| C[C@@H]1[C@H](C(N)=O)CCC[C@H]1F | 0.075 |
| C[C@H]1[C@@H](F)CCC[C@H]1C(N)=O | 0.123 |